## Bond dissociation enthalpy by substituent (computed, isolated molecules, 298.15 K, ±2 kJ/mol)

substituent	molecule	product	bond dissociation enthalpy (kJ/mol)
allyl	C=CCC1CC(=O)NC1=O	C=CCC1[CH]C(=O)NC1=O + [H]	399.7
isopropyl	CC(C)C1CC(=O)NC1=O	CC(C)C1[CH]C(=O)NC1=O + [H]	396.3
mercapto	O=C1CC(S)C(=O)N1	O=C1[CH]C(S)C(=O)N1 + [H]	399.9
phenoxy	O=C1CC(Oc2ccccc2)C(=O)N1	O=C1[CH]C(Oc2ccccc2)C(=O)N1 + [H]	406.1
carboxy	O=C1CC(C(=O)O)C(=O)N1	O=C1[CH]C(C(=O)O)C(=O)N1 + [H]	403.9
chloro	O=C1CC(Cl)C(=O)N1	O=C1[CH]C(Cl)C(=O)N1 + [H]	400.9
4-cyanophenyl	N#Cc1ccc(C2CC(=O)NC2=O)cc1	N#Cc1ccc(C2[CH]C(=O)NC2=O)cc1 + [H]	397.1
aminomethyl	NCC1CC(=O)NC1=O	NCC1[CH]C(=O)NC1=O + [H]	402.7
cyclopropyl	O=C1CC(C2CC2)C(=O)N1	O=C1[CH]C(C2CC2)C(=O)N1 + [H]	397.6
cyclobutyl	O=C1CC(C2CCC2)C(=O)N1	O=C1[CH]C(C2CCC2)C(=O)N1 + [H]	397.5
ethyl	CCC1CC(=O)NC1=O	CCC1[CH]C(=O)NC1=O + [H]	397.5
nitro	O=C1CC([N+](=O)[O-])C(=O)N1	O=C1[CH]C([N+](=O)[O-])C(=O)N1 + [H]	408.6
methoxycarbonyl	COC(=O)C1CC(=O)NC1=O	COC(=O)C1[CH]C(=O)NC1=O + [H]	405.5
difluoromethyl	O=C1CC(C(F)F)C(=O)N1	O=C1[CH]C(C(F)F)C(=O)N1 + [H]	404.6
4-(trifluoromethyl)phenyl	O=C1CC(c2ccc(C(F)(F)F)cc2)C(=O)N1	O=C1[CH]C(c2ccc(C(F)(F)F)cc2)C(=O)N1 + [H]	397.0
bromo	O=C1CC(Br)C(=O)N1	O=C1[CH]C(Br)C(=O)N1 + [H]	395.6
4-pyridyl	O=C1CC(c2ccncc2)C(=O)N1	O=C1[CH]C(c2ccncc2)C(=O)N1 + [H]	397.4
formyl	O=CC1CC(=O)NC1=O	O=CC1[CH]C(=O)NC1=O + [H]	405.5
methoxy	COC1CC(=O)NC1=O	COC1[CH]C(=O)NC1=O + [H]	406.3
propynyl	CC#CC1CC(=O)NC1=O	CC#CC1[CH]C(=O)NC1=O + [H]	401.7
amino	NC1CC(=O)NC1=O	NC1[CH]C(=O)NC1=O + [H]	401.5
2-thienyl	O=C1CC(c2cccs2)C(=O)N1	O=C1[CH]C(c2cccs2)C(=O)N1 + [H]	397.7
hydroxy	O=C1CC(O)C(=O)N1	O=C1[CH]C(O)C(=O)N1 + [H]	408.1
fluoro	O=C1CC(F)C(=O)N1	O=C1[CH]C(F)C(=O)N1 + [H]	407.4
trifluoromethoxy	O=C1CC(OC(F)(F)F)C(=O)N1	O=C1[CH]C(OC(F)(F)F)C(=O)N1 + [H]	408.1
benzyl	O=C1CC(Cc2ccccc2)C(=O)N1	O=C1[CH]C(Cc2ccccc2)C(=O)N1 + [H]	397.9
4-aminophenyl	Nc1ccc(C2CC(=O)NC2=O)cc1	Nc1ccc(C2[CH]C(=O)NC2=O)cc1 + [H]	395.9
phenyl	O=C1CC(c2ccccc2)C(=O)N1	O=C1[CH]C(c2ccccc2)C(=O)N1 + [H]	396.7
4-fluorophenyl	O=C1CC(c2ccc(F)cc2)C(=O)N1	O=C1[CH]C(c2ccc(F)cc2)C(=O)N1 + [H]	396.5
cyano	N#CC1CC(=O)NC1=O	N#CC1[CH]C(=O)NC1=O + [H]	406.2
4-chlorophenyl	O=C1CC(c2ccc(Cl)cc2)C(=O)N1	O=C1[CH]C(c2ccc(Cl)cc2)C(=O)N1 + [H]	396.7
vinyl	C=CC1CC(=O)NC1=O	C=CC1[CH]C(=O)NC1=O + [H]	399.1
4-nitrophenyl	O=C1CC(c2ccc([N+](=O)[O-])cc2)C(=O)N1	O=C1[CH]C(c2ccc([N+](=O)[O-])cc2)C(=O)N1 + [H]	397.3
acetyl	CC(=O)C1CC(=O)NC1=O	CC(=O)C1[CH]C(=O)NC1=O + [H]	405.4
chloromethyl	O=C1CC(CCl)C(=O)N1	O=C1[CH]C(CCl)C(=O)N1 + [H]	402.6
acetamido	CC(=O)NC1CC(=O)NC1=O	CC(=O)NC1[CH]C(=O)NC1=O + [H]	405.6
silyl	O=C1CC([SiH3])C(=O)N1	O=C1[CH]C([SiH3])C(=O)N1 + [H]	387.8
methylsulfonyl	CS(=O)(=O)C1CC(=O)NC1=O	CS(=O)(=O)C1[CH]C(=O)NC1=O + [H]	402.5
ethynyl	C#CC1CC(=O)NC1=O	C#CC1[CH]C(=O)NC1=O + [H]	403.3
isopropenyl	C=C(C)C1CC(=O)NC1=O	C=C(C)C1[CH]C(=O)NC1=O + [H]	397.4

substituent	molecule	product	bond dissociation enthalpy (kJ/mol)
cyanomethyl	C[Si](C)(C)CN(C=O)CCC#N	[CH2][Si](C)(C)C + N#CCC[N]C=O	381.4
H	CN(C=O)C[Si](C)(C)C	C[N]C=O + [CH2][Si](C)(C)C	372.7
2-oxopropyl	CC(=O)CCN(C=O)C[Si](C)(C)C	CC(=O)CC[N]C=O + [CH2][Si](C)(C)C	376.6
fluoro	C[Si](C)(C)CN(C=O)CF	[CH2][Si](C)(C)C + O=C[N]CF	389.3
phenoxy	C[Si](C)(C)CN(C=O)COc1ccccc1	[CH2][Si](C)(C)C + O=C[N]COc1ccccc1	384.6
2-furyl	C[Si](C)(C)CN(C=O)Cc1ccco1	[CH2][Si](C)(C)C + O=C[N]Cc1ccco1	382.9
isopropyl	CC(C)CN(C=O)C[Si](C)(C)C	CC(C)C[N]C=O + [CH2][Si](C)(C)C	372.3

substituent	molecule	product	bond dissociation enthalpy (kJ/mol)
carboxy	O=C(NC(C(=O)O)C(F)(F)F)c1ccccc1	O=C(NC(C(=O)O)C(F)(F)F)c1cc[c]cc1 + [H]	472.8
chloro	O=C(NC(Cl)C(F)(F)F)c1ccccc1	O=C(NC(Cl)C(F)(F)F)c1cc[c]cc1 + [H]	473.3
tert-butyl	CC(C)(C)C(NC(=O)c1ccccc1)C(F)(F)F	CC(C)(C)C(NC(=O)c1cc[c]cc1)C(F)(F)F + [H]	472.5
dimethylamino	CN(C)C(NC(=O)c1ccccc1)C(F)(F)F	CN(C)C(NC(=O)c1cc[c]cc1)C(F)(F)F + [H]	472.7
isopropyl	CC(C)C(NC(=O)c1ccccc1)C(F)(F)F	CC(C)C(NC(=O)c1cc[c]cc1)C(F)(F)F + [H]	472.5
ethynyl	C#CC(NC(=O)c1ccccc1)C(F)(F)F	C#CC(NC(=O)c1cc[c]cc1)C(F)(F)F + [H]	472.8
methylthio	CSC(NC(=O)c1ccccc1)C(F)(F)F	CSC(NC(=O)c1cc[c]cc1)C(F)(F)F + [H]	472.9
amino	NC(NC(=O)c1ccccc1)C(F)(F)F	NC(NC(=O)c1cc[c]cc1)C(F)(F)F + [H]	472.8
acetoxy	CC(=O)OC(NC(=O)c1ccccc1)C(F)(F)F	CC(=O)OC(NC(=O)c1cc[c]cc1)C(F)(F)F + [H]	473.1
methylsulfonyl	CS(=O)(=O)C(NC(=O)c1ccccc1)C(F)(F)F	CS(=O)(=O)C(NC(=O)c1cc[c]cc1)C(F)(F)F + [H]	473.2
methoxy	COC(NC(=O)c1ccccc1)C(F)(F)F	COC(NC(=O)c1cc[c]cc1)C(F)(F)F + [H]	473.0
formyl	O=CC(NC(=O)c1ccccc1)C(F)(F)F	O=CC(NC(=O)c1cc[c]cc1)C(F)(F)F + [H]	472.8
ethyl	CCC(NC(=O)c1ccccc1)C(F)(F)F	CCC(NC(=O)c1cc[c]cc1)C(F)(F)F + [H]	472.5
nitro	O=C(NC([N+](=O)[O-])C(F)(F)F)c1ccccc1	O=C(NC([N+](=O)[O-])C(F)(F)F)c1cc[c]cc1 + [H]	473.4
methyl	CC(NC(=O)c1ccccc1)C(F)(F)F	CC(NC(=O)c1cc[c]cc1)C(F)(F)F + [H]	472.3
acetamido	CC(=O)NC(NC(=O)c1ccccc1)C(F)(F)F	CC(=O)NC(NC(=O)c1cc[c]cc1)C(F)(F)F + [H]	472.3
cyclopropyl	O=C(NC(C1CC1)C(F)(F)F)c1ccccc1	O=C(NC(C1CC1)C(F)(F)F)c1cc[c]cc1 + [H]	472.5
mercapto	O=C(NC(S)C(F)(F)F)c1ccccc1	O=C(NC(S)C(F)(F)F)c1cc[c]cc1 + [H]	472.9
aminomethyl	NCC(NC(=O)c1ccccc1)C(F)(F)F	NCC(NC(=O)c1cc[c]cc1)C(F)(F)F + [H]	472.2
trifluoromethyl	O=C(NC(C(F)(F)F)C(F)(F)F)c1ccccc1	O=C(NC(C(F)(F)F)C(F)(F)F)c1cc[c]cc1 + [H]	473.2
carbamoyl	NC(=O)C(NC(=O)c1ccccc1)C(F)(F)F	NC(=O)C(NC(=O)c1cc[c]cc1)C(F)(F)F + [H]	472.5
cyano	N#CC(NC(=O)c1ccccc1)C(F)(F)F	N#CC(NC(=O)c1cc[c]cc1)C(F)(F)F + [H]	473.4
bromo	O=C(NC(Br)C(F)(F)F)c1ccccc1	O=C(NC(Br)C(F)(F)F)c1cc[c]cc1 + [H]	473.3
vinyl	C=CC(NC(=O)c1ccccc1)C(F)(F)F	C=CC(NC(=O)c1cc[c]cc1)C(F)(F)F + [H]	472.7
acetyl	CC(=O)C(NC(=O)c1ccccc1)C(F)(F)F	CC(=O)C(NC(=O)c1cc[c]cc1)C(F)(F)F + [H]	472.6
hydroxy	O=C(NC(O)C(F)(F)F)c1ccccc1	O=C(NC(O)C(F)(F)F)c1cc[c]cc1 + [H]	473.0
fluoro	O=C(NC(F)C(F)(F)F)c1ccccc1	O=C(NC(F)C(F)(F)F)c1cc[c]cc1 + [H]	473.3
H	O=C(NCC(F)(F)F)c1ccccc1	O=C(NCC(F)(F)F)c1cc[c]cc1 + [H]	472.8
hydroxymethyl	O=C(NC(CO)C(F)(F)F)c1ccccc1	O=C(NC(CO)C(F)(F)F)c1cc[c]cc1 + [H]	472.6
methoxycarbonyl	COC(=O)C(NC(=O)c1ccccc1)C(F)(F)F	COC(=O)C(NC(=O)c1cc[c]cc1)C(F)(F)F + [H]	472.6